Geometry, computed (gas phase, Å, at the energy minimum)

**COC1=C[C@H](CC(C)=O)C1, C8H12O2**

22
COC1=C[C@H](CC(C)=O)C1
C -0.8853 -1.2417 0.0274
H 0.2884 1.5084 -1.0181
H -3.4910 -2.2113 -0.1237
H 2.5047 -1.4673 0.2572
H 1.3169 -1.2738 1.5710
H -0.9202 -2.3257 0.1788
C -2.0093 -0.8756 -0.9180
C 1.7153 0.5764 0.4459
C -3.4094 -1.1725 -0.4428
O 2.5614 1.4013 1.0760
H 3.1060 3.3397 1.2601
H 2.5673 2.8775 -0.3753
H 1.3731 3.0894 0.9251
H -3.6380 -0.5508 0.4236
H -1.1003 -0.7923 1.0025
C 1.6283 -0.9135 0.5903
C 0.7350 0.6976 -0.4658
H 0.7121 -1.2903 -1.4094
H -4.1209 -0.9674 -1.2364
C 2.3867 2.7587 0.6938
O -1.7967 -0.3668 -1.9970
C 0.4758 -0.8000 -0.4650

Rotational constants (GHz): 3.113, 0.615, 0.571

**COC1=C[C@H](CN)C1, C6H11NO**

19
COC1=C[C@H](CN)C1
C -0.4500 -0.9066 0.2660
H -1.2623 -0.3318 -1.7646
H 0.0492 4.2251 -0.4193
H -1.4208 -1.3752 0.4502
C -0.3655 -0.2453 -1.1530
H 0.6712 -2.0950 1.6564
H 0.8626 3.1224 0.7204
C 0.6684 -1.8824 0.5857
N 0.6110 -3.1556 -0.1256
H 0.6198 -2.9954 -1.1251
O -0.0973 2.2682 -0.9031
C -0.3106 0.4972 0.8359
C -0.0196 3.2742 0.0970
H -0.2883 0.8820 1.8437
C -0.2303 1.0385 -0.3919
H -0.2588 -3.6302 0.0801
H 1.6245 -1.4056 0.3593
H 0.5084 -0.5372 -1.7369
H -0.9118 3.2529 0.7248

Rotational constants (GHz): 6.564, 0.980, 0.915

**COC1=C[C@H](c2ccc(C)cc2)C1, C12H14O**

27
COC1=C[C@H](c2ccc(C)cc2)C1
H -3.4698 -3.1082 -1.9779
C -0.9631 -0.0541 -0.2317
H 0.6150 -0.6648 2.1930
H 0.7855 3.7464 2.1064
H 1.5488 2.3662 -0.0999
C 0.4613 -1.5716 -1.4079
C 1.5141 0.0067 0.2468
H 2.5632 3.6735 2.0947
O 1.6133 2.0556 2.9689
C -3.1247 -2.2140 -2.4988
C 1.5435 1.4993 0.5427
C 1.6674 3.4443 2.6734
C 0.3199 -0.5421 -0.4803
H -1.0933 0.7568 0.4741
C 1.5232 -0.2025 1.8091
C -2.0670 -0.5871 -0.8850
C -1.9273 -1.6218 -1.8101
H -3.9517 -1.5068 -2.5253
H 2.3997 -0.7158 2.2031
H 1.4493 -1.9587 -1.6244
C 1.5619 1.2932 1.8706
H 2.4283 -0.3698 -0.2150
C -0.6447 -2.1030 -2.0632
H -3.0527 -0.1886 -0.6799
H 1.6940 3.9658 3.6235
H -0.5072 -2.8983 -2.7849
H -2.8871 -2.5007 -3.5221

Rotational constants (GHz): 2.424, 0.353, 0.328

**COC1=C[C@H](c2ccc([N+](=O)[O-])cc2)C1, C11H11NO3**

26
COC1=C[C@H](c2ccc([N+](=O)[O-])cc2)C1
H -3.5614 2.1696 -0.6167
O 0.6873 -5.0901 0.5541
C 0.8398 -0.2241 -0.1755
C 1.3492 -2.9326 0.0883
C 0.1082 1.9520 1.0442
C 2.3879 -2.0877 -0.2643
C 2.1209 -0.7306 -0.3928
H 3.3729 -2.4934 -0.4328
H 1.4351 1.7461 -0.7325
O 2.7552 -4.7568 0.0044
H -1.1826 -0.7257 0.3348
O -2.1887 2.9744 0.7098
N 1.6175 -4.3678 0.2258
C -0.1838 -1.1092 0.1743
H -2.7892 3.6854 -1.1393
C 0.5719 1.2489 -0.2881
H -0.7176 -3.1611 0.5832
H -3.9947 3.7067 0.1739
H 0.7151 2.8033 1.3490
H -0.0226 1.2681 1.8816
H -1.2093 1.5444 -1.8439
C -1.1344 2.2808 0.2751
C -3.1921 3.1406 -0.2846
H 2.9197 -0.0556 -0.6701
C 0.0615 -2.4662 0.3124
C -0.7659 1.6806 -0.8701

Rotational constants (GHz): 1.911, 0.241, 0.224